Reaction enthalpies from bond strengths (calculated, isolated molecules, 298.15 K, bond dissociation enthalpies in kJ/mol, ±2 kJ/mol):

C#CCCCCCC + methane (C) -> C#CC(C)CCCCC + hydrogen ([H][H]); broken C-H in C#CCCCCCC 371.6, C-H in methane (C) 438.0; formed C-C in C#CC(C)CCCCC 328.2, H-H in hydrogen ([H][H]) 435.4; ΔH 809.6 - 763.6 = 46.0 kJ/mol